Calculated forces (±0.9 kJ/mol/Å), one bond to hydrogen stretched or pressed. Atoms in the order of the SMILES, hydrogens last

| molecule | bond | relaxed length (Å) | length (Å) | force on H, away from its neighbour (kJ/mol/Å) | energy above the relaxed shape (kJ/mol) |
| --- | --- | --- | --- | --- | --- |
| OCC[C@@H]1C=C[C@H](c2ccccc2)C=C1 | C15–H31 | 1.085 | 0.955 | 630.5 | 36.0 |